## Calculated conformers of C[C@@H](c1cc(C[C@@H](F)OCCc2ccsc2)cnn1)[C@H](Cl)C(=O)O (isolated molecules, atoms numbered as in the SMILES, hydrogens last, ±0.4 kJ/mol)

| conformer | shape | ΔE (kJ/mol) |
| --- | --- | --- |
| 1 | C1-C2-C3-C4 50°; C4-C5-C6-C7 77°; C5-C6-C7-F8 -70°; C6-C7-O9-C10 176°; C7-O9-C10-C11 175° | 0.00 |
| 2 | C1-C2-C3-C4 -156°; C4-C5-C6-C7 -103°; C5-C6-C7-F8 -67°; C6-C7-O9-C10 174°; C7-O9-C10-C11 174° | 4.78 |
| 3 | C1-C2-C3-C4 -2°; C4-C5-C6-C7 51°; C5-C6-C7-F8 171°; C6-C7-O9-C10 -169°; C7-O9-C10-C11 -53° | 5.33 |
| 4 | C1-C2-C3-C4 19°; C4-C5-C6-C7 60°; C5-C6-C7-F8 164°; C6-C7-O9-C10 167°; C7-O9-C10-C11 -114° | 7.92 |
| 5 | C1-C2-C3-C4 35°; C4-C5-C6-C7 -85°; C5-C6-C7-F8 60°; C6-C7-O9-C10 169°; C7-O9-C10-C11 176° | 16.46 |